Calculated deprotonation enthalpies of Nc1cc([N+](=O)[O-])ccn1 (gas phase, 298.15 K, ±2 kJ/mol)

| ion formed | atom | deprotonation enthalpy (kJ/mol) |
| --- | --- | --- |
| [NH-]c1cc([N+](=O)[O-])ccn1 | N | 1457 |